# Geometry of O=[N+]([O-])c1ccc2nc(CO)[nH]c2c1, C8H7N3O3 (computed, isolated molecules, Å, at the energy minimum)

Rotational constants (GHz): 2.081, 0.350, 0.300

21
C8H7N3O3
C 0.3427 0.9844 -1.8989
H -1.0712 0.7689 -3.5064
H -0.0720 -0.9235 2.1374
C 1.4264 0.3236 1.3602
O -3.6595 -1.5001 -1.7790
C 0.6064 0.6100 -0.5800
N -2.8998 -0.7940 -2.4288
C -0.2945 -0.2249 0.1106
C -1.6828 -0.3141 -1.7679
O 1.6816 -0.4475 3.5565
H 1.0263 1.6253 -2.4348
C -0.8145 0.5133 -2.4913
H -2.1648 -1.3487 0.0489
C -1.4614 -0.7092 -0.4599
N 0.2651 -0.3879 1.3576
H 3.2890 0.0055 2.3074
N 1.6762 0.9365 0.2323
O -3.0871 -0.4624 -3.5902
H 2.3826 1.4043 2.9045
C 2.2944 0.3685 2.5719
H 2.2167 -0.4280 4.3502